**Vibrations of N=C(O)C[N+](=O)[O-], C2H4N2O3 (calculated, gas phase, harmonic)**

Harmonic vibrations (cm^-1): 62, 90, 261, 383, 439, 513, 582, 623, 655, 786, 899, 924, 948, 1016, 1130, 1224, 1301, 1333, 1402, 1440, 1468, 1619, 1765, 3094, 3213, 3486, 3650
Zero-point energy: 2.127 eV
Entropy at 298.15 K (vibrations below 60 cm^-1 counted as 60): 341.2 J/(mol K)
Rotational constants (GHz): 5.526, 1.968, 1.554